Computed isomers (gas phase, 298.15 K):

**C11H17N (±0.02 eV)**

isomer,relative enthalpy (eV)
CC(C)c1ccnc(C(C)C)c1,0.000
CCc1cc(C(C)(C)C)ccn1,0.014
CC(C)c1ccc(C(C)C)nc1,0.029
CCc1ccc(C(C)(C)C)cn1,0.057

**C5H9NO2 (±0.008 eV)**

isomer,relative enthalpy (eV)
CO/N=C/C=C/CO,0.000
CO/N=C\C=C\CO,0.038
CO/N=C/C=C\CO,0.077
CO/N=C\C=C/CO,0.128